Computed positions (Å) and forces (eV/Å, ±0.009), a distorted molecule. Atoms in the order of the SMILES, hydrogens last

COCC/C(Cl)=N/O:

Energy above the relaxed shape: 0.575 eV

Positions:
C1 -1.693 -1.868 0.195
O2 -0.811 -0.838 -0.355
C3 0.463 -1.076 0.184
C4 1.325 0.151 -0.309
C5 0.762 1.455 0.084
Cl6 0.583 1.734 1.844
N7 0.411 2.252 -0.814
O8 -0.092 3.452 -0.288
H9 -1.750 -1.866 1.306
H10 -2.624 -1.711 -0.296
H11 -1.343 -2.905 -0.067
H12 0.912 -1.918 -0.076
H13 0.407 -0.995 1.264
H14 2.372 0.098 0.079
H15 1.317 0.178 -1.388
H16 -0.199 4.007 -1.043

Forces:
C1 1.225 -0.396 -0.344
O2 -0.796 -2.092 0.909
C3 -0.662 6.232 0.929
C4 0.444 -1.215 0.730
C5 -0.151 -0.761 1.632
Cl6 0.117 0.018 -1.142
N7 -0.389 1.557 -0.109
O8 0.119 -0.612 0.647
H9 -0.057 0.522 -0.701
H10 -0.832 0.116 0.046
H11 -0.057 0.933 -0.018
H12 1.631 -3.962 -1.464
H13 0.043 -0.237 0.397
H14 -0.769 -0.181 -0.345
H15 0.239 -0.253 -0.340
H16 -0.103 0.332 -0.831